**Binding of pairs of molecules (calculated, gas phase, best geometry found, against the relaxed molecules far apart, from a machine-learned potential, ±0.004 eV)**

pair                            energy gained on contact (eV)
C=C=CBr with acetone (CC(C)=O)  0.228